## Conformers of CC(=O)N[C@]12CSCC[C@@H]1CC[C@H](O)[C@@H]2C(C)=O, computed (gas phase, atoms numbered as in the SMILES, hydrogens last, machine-learned potential, ±0.4 kJ/mol)

| conformer | shape | energy above the lowest (kJ/mol) |
| --- | --- | --- |
| 1 | C1-C2-N4-C5 -175°; C2-N4-C5-C6 -43°; C12-C13-O14-H35 -178°; C13-C15-C16-C17 152°; N4 on C5 axial; C15 on C5 equatorial; C11 on C10 equatorial; N4 on C5 axial; C6 on C5 equatorial; C9 on C10 equatorial; O14 on C13 axial; C16 on C15 equatorial; hydrogen bond O14-H···O18 1.91 Å | 0.00 |
| 2 | C1-C2-N4-C5 -180°; C2-N4-C5-C6 168°; C12-C13-O14-H35 -58°; C13-C15-C16-C17 40°; N4 on C5 axial; C15 on C5 equatorial; C11 on C10 equatorial; N4 on C5 axial; C6 on C5 equatorial; C9 on C10 equatorial; O14 on C13 axial; C16 on C15 equatorial; hydrogen bond O14-H···O3 1.74 Å | 8.22 |
| 3 | C1-C2-N4-C5 -174°; C2-N4-C5-C6 -179°; C12-C13-O14-H35 -64°; C13-C15-C16-C17 -79°; N4 on C5 axial; C15 on C5 equatorial; C11 on C10 equatorial; N4 on C5 axial; C6 on C5 equatorial; C9 on C10 equatorial; O14 on C13 axial; C16 on C15 equatorial; hydrogen bond O14-H···O3 1.70 Å | 18.52 |
| 4 | C1-C2-N4-C5 -167°; C2-N4-C5-C6 -49°; C12-C13-O14-H35 -179°; C13-C15-C16-C17 150°; hydrogen bond O14-H···O18 1.92 Å | 24.28 |
| 5 | C1-C2-N4-C5 174°; C2-N4-C5-C6 164°; C12-C13-O14-H35 -55°; C13-C15-C16-C17 40°; hydrogen bond O14-H···O3 1.80 Å | 28.33 |